Computed positions (Å), a relaxed molecule. Atoms in no particular order

Positions:
C1 -1.434 1.532 -3.660
H2 -1.732 1.137 -4.620
H3 1.420 -2.604 -0.366
C4 0.983 -2.284 2.467
H5 -0.385 2.892 -0.204
C6 1.409 0.110 3.676
H7 -2.063 3.535 -4.106
C8 -0.491 1.184 -1.482
H9 -0.754 -0.377 -2.935
H10 -0.570 -1.074 1.482
H11 -0.986 -3.293 2.506
O12 0.053 0.410 -0.488
H13 2.476 0.035 3.481
C14 -0.685 2.528 -1.176
C15 -0.086 -3.182 1.921
S16 0.704 -1.511 4.033
C17 0.721 -0.726 -0.864
H18 -1.402 4.412 -1.884
C19 -1.625 2.876 -3.370
H20 1.213 -0.685 -1.827
C21 0.157 -1.845 1.274
C22 -0.872 0.674 -2.717
H23 0.234 -4.065 1.387
C24 0.806 -1.772 -0.043
C25 -1.254 3.368 -2.121
H26 1.250 0.731 4.554
H27 0.907 0.558 2.820
H28 2.008 -2.565 2.258

Bonds of each atom but hydrogen, with their lengths:
C1: H2 1.080, C19 1.388, C22 1.393
C4: C15 1.499, S16 1.769, C21 1.516, H28 1.083
C6: H13 1.087, S16 1.803, H26 1.087, H27 1.089
C8: O12 1.372, C14 1.392, C22 1.389
O12: C8 1.372, C17 1.370
C14: H5 1.080, C8 1.392, C25 1.387
C15: C4 1.499, H11 1.079, C21 1.505, H23 1.080
S16: C4 1.769, C6 1.803
C17: O12 1.370, H20 1.082, C24 1.332
C19: C1 1.388, H7 1.081, C25 1.393
C21: C4 1.516, H10 1.080, C15 1.505, C24 1.470
C22: C1 1.393, C8 1.389, H9 1.080
C24: H3 1.083, C17 1.332, C21 1.470
C25: C14 1.387, H18 1.081, C19 1.393

Double bond: C17=C24
Aromatic bonds: C1:C19, C1:C22, C8:C14, C8:C22, C14:C25, C19:C25

C24=C17 Z: C21 and O12 on the same side

SMILES: CS[C@H]1C[C@@H]1/C=C\Oc1ccccc1

Atoms in the order of the SMILES: C6, S16, C4, C15, C21, C24, C17, O12, C8, C14, C25, C19, C1, C22